Ladder of single atoms of F and Li, Li8F8, calculated:

Start (Å):
Li 0.07 1.68 -0.01
Li -0.04 3.33 0.00
Li 0.12 5.08 0.07
Li -0.04 6.55 -0.10
Li 0.02 8.23 0.03
Li -0.07 9.91 -0.06
F 3.62 -0.11 -0.08
F 3.56 1.71 0.03
F 3.54 3.32 0.01
F 3.49 4.91 0.09
F 3.51 6.76 0.03
F 3.53 8.35 0.02
F 3.55 10.05 -0.09
Li 1.76 1.82 0.02
F 1.92 5.28 -0.01
Li 1.66 8.55 0.07

Relaxed: Li8F8
Energy released: 1337 kcal/mol, ±2%

Relaxed positions (Å):
Li 0.57 1.00 0.25
Li 2.93 2.74 -0.09
Li 1.12 4.42 0.10
Li 2.67 6.26 -0.10
Li 0.85 7.93 0.06
Li 0.84 10.99 0.01
F 1.03 2.65 0.14
F 1.25 -0.54 0.22
F 3.67 1.19 -0.15
F 2.95 4.52 -0.11
F 2.75 8.03 -0.14
F 2.52 11.23 -0.17
F 0.10 9.48 0.11
Li 2.92 -0.31 -0.01
F 0.84 6.16 0.10
Li 3.20 9.69 -0.21

Heated to 2200 K, 1.5 ps at each temperature: Li7F7 and LiF

* * *

Snake of single atoms of Cl, Cl12:

Start (Å):
Cl (0.08, -0.04, -0.04); Cl (1.15, 1.82, 0.01); Cl (2.99, 2.85, 0.01); Cl (4.41, 1.57, -0.01); Cl (5.59, -0.29, -0.08); Cl (6.83, -2.18, 0.06); Cl (8.56, -2.92, 0.08); Cl (9.99, -1.19, 0.02); Cl (11.02, 0.54, -0.05); Cl (12.53, 2.24, -0.08); Cl (14.31, 2.65, -0.01); Cl (15.65, 1.04, -0.09)

Relaxed: 5 Cl2 and 2 Cl
Energy released: 146 kcal/mol, ±2%

Relaxed positions (Å):
Cl 2.14 -0.05 -0.67
Cl 3.51 1.39 -0.58
Cl 5.82 3.76 -0.28
Cl 7.08 2.24 -0.03
Cl 5.73 -1.04 -0.35
Cl 6.46 -4.02 0.27
Cl 8.30 -4.77 0.41
Cl 9.34 -1.64 0.44
Cl 9.72 0.31 0.35
Cl 9.93 3.66 0.07
Cl 11.77 4.40 0.19
Cl 13.29 1.86 -0.01

* * *

Spiral of single atoms of B and N, B14N14:

Start (Å):
B (-1.61, -0.03, -0.05); N (-1.21, -1.58, -0.05); B (0.11, -2.25, -0.13); N (1.64, -2.03, -0.14); B (2.89, -0.85, 0.01); N (3.00, 0.55, -0.09); B (2.56, 2.09, -0.02); N (1.51, 3.20, 0.06); B (0.06, 3.67, -0.01); N (-1.58, 3.72, -0.01); B (-2.96, 2.88, -0.02); N (-3.86, 1.86, 0.04); B (-4.48, 0.37, -0.02); N (-4.45, -1.22, -0.02); B (-3.96, -2.70, 0.01); N (-3.05, -3.90, 0.06); B (-1.80, -4.86, -0.01); N (-0.26, -5.26, 0.04); B (1.43, -5.33, -0.12); N (2.87, -4.81, -0.02); B (4.18, -3.85, 0.02); N (5.15, -2.64, -0.01); B (5.82, -1.30, 0.02); N (6.04, 0.25, 0.05); B (5.88, 1.85, 0.01); N (5.37, 3.35, -0.00); B (4.43, 4.50, -0.06); N (3.32, 5.66, -0.08)

Relaxed: B14N14
Energy released: 4263 kJ/mol, ±2%